Tautomeric equilibria, calculated (gas phase, 298.15 K, ±0.8 kcal/mol)

| tautomer A | tautomer B | ΔH (A to B) (kcal/mol) | ΔG (A to B) (kcal/mol) |
| --- | --- | --- | --- |
| OC(=CC1CCCS1)c1ccccc1 | O=C(CC1CCCS1)c1ccccc1 | -8.6 | -9.2 |
| O=NC(C1OCOCC1C=C(O)c1nnon1)=[N+]([O-])O | O=C(CC1COCOC1C(=NO)[N+](=O)[O-])c1nnon1 | -24.8 | -25.9 |
| O=[N+]([O-])C(=NO)C1OCOCC1C=C(O)c1nnon1 | O=C(CC1COCOC1C(=NO)[N+](=O)[O-])c1nnon1 | -3.5 | -4.1 |
| O=NC(C1OCOCC1CC(=O)c1nnon1)[N+](=O)[O-] | O=C(CC1COCOC1C(=NO)[N+](=O)[O-])c1nnon1 | -13.9 | -14.5 |
| O=NCN1CSCC1CC(=O)c1cccnc1 | O=C(CC1CSCN1C=NO)c1cccnc1 | -21.7 | -21.7 |
| O=NCN1CSCC1C=C(O)c1cccnc1 | O=C(CC1CSCN1C=NO)c1cccnc1 | -26.3 | -26.9 |
| ON=CN1CSCC1C=C(O)c1cccnc1 | O=C(CC1CSCN1C=NO)c1cccnc1 | -5.9 | -6.1 |
| OC(CC1NC(O)CCS1)=C1CCc2cnccc21 | O=C(CC1NC(O)CCS1)C1CCc2cnccc21 | -6.9 | -7.0 |
| OC(=CC1NC(O)CCS1)C1CCc2cnccc21 | O=C(CC1NC(O)CCS1)C1CCc2cnccc21 | -8.6 | -8.6 |
| O=C(CC1NC(O)CCS1)C1=C2C=CNC=C2CC1 | O=C(CC1NC(O)CCS1)C1CCc2cnccc21 | -12.2 | -11.7 |
| OC(=CC1NC(O)CCS1)C1=C2C=CNC=C2CC1 | O=C(CC1NC(O)CCS1)C1CCc2cnccc21 | -21.9 | -21.2 |
| OC(CC1NCCN1)=C1CCC2CNCOC12 | O=C(CC1NCCN1)C1CCC2CNCOC21 | -5.6 | -7.1 |
| OC(=CC1NCCN1)C1CCC2CNCOC21 | O=C(CC1NCCN1)C1CCC2CNCOC21 | -4.4 | -5.5 |
| OC(=CCC(Oc1cncs1)c1n[nH]c(F)n1)c1ccccc1 | O=C(CCC(Oc1cncs1)c1nnc(F)[nH]1)c1ccccc1 | -5.1 | -5.4 |
| O=C(CCC(Oc1cncs1)c1nc(F)n[nH]1)c1ccccc1 | O=C(CCC(Oc1cncs1)c1nnc(F)[nH]1)c1ccccc1 | 6.7 | 6.7 |
| O=C(CCC(Oc1cncs1)c1n[nH]c(F)n1)c1ccccc1 | O=C(CCC(Oc1cncs1)c1nnc(F)[nH]1)c1ccccc1 | 4.1 | 4.2 |
| OC(=CCC(Oc1cncs1)c1nc(F)n[nH]1)c1ccccc1 | O=C(CCC(Oc1cncs1)c1nnc(F)[nH]1)c1ccccc1 | -1.6 | -1.9 |
| OCCC=C(O)c1cccnn1 | O=C(CCCO)c1cccnn1 | -7.7 | -6.8 |